## Geometry of CC(C)(COC(F)(F)F)c1nsc(Cl)n1, C7H8ClF3N2OS, computed (gas phase, Å, at the energy minimum)

Rotational constants (GHz): 0.648, 0.306, 0.253

23
CC(C)(COC(F)(F)F)c1nsc(Cl)n1 C7H8ClF3N2OS
C 0.373 1.584 1.459
C 0.497 0.648 0.252
C 1.597 1.130 -0.686
C -0.851 0.641 -0.455
O -0.765 -0.282 -1.554
C -1.919 -0.513 -2.188
F -2.452 0.603 -2.703
F -1.690 -1.357 -3.178
F -2.850 -1.045 -1.390
C 0.783 -0.745 0.753
N 1.936 -1.336 0.547
S 1.885 -2.821 1.259
C 0.284 -2.563 1.807
Cl -0.580 -3.722 2.703
N -0.189 -1.404 1.469
H 0.104 2.588 1.128
H -0.386 1.228 2.154
H 1.325 1.643 1.984
H 1.687 0.481 -1.553
H 2.555 1.146 -0.172
H 1.364 2.140 -1.024
H -1.636 0.318 0.226
H -1.071 1.637 -0.839